## Vibrations (computed, gas phase, harmonic)

### FC(F)(F)O[C@@H]1CNN[C@H]1C(F)(F)F, C5H6F6N2O

Frequencies (harmonic, cm-1): 30, 44, 56, 86, 153, 187, 192, 272, 283, 322, 376, 421, 454, 471, 542, 575, 596, 631, 681, 701, 722, 788, 826, 873, 889, 913, 942, 986, 1031, 1062, 1085, 1115, 1150, 1172, 1200, 1227, 1258, 1272, 1297, 1301, 1308, 1322, 1342, 1394, 1431, 1462, 1504, 1540, 3069, 3115, 3124, 3138, 3532, 3549
Zero-point energy: 353 kJ/mol
Entropy at 298.15 K (vibrations below 60 cm^-1 counted as 60): 462.4 J/(mol K)
Rotational constants (GHz): 1.080, 0.498, 0.406

### O=C(O)CC[C@@H]1CCCCS1, C8H14O2S

Frequencies (harmonic, cm-1): 25, 50, 77, 100, 143, 201, 218, 263, 324, 376, 400, 430, 489, 522, 537, 635, 653, 658, 702, 789, 830, 850, 895, 898, 945, 976, 1012, 1052, 1065, 1096, 1105, 1115, 1141, 1166, 1181, 1199, 1259, 1272, 1290, 1297, 1319, 1329, 1349, 1372, 1380, 1395, 1396, 1436, 1467, 1470, 1478, 1487, 1495, 1499, 1816, 3005, 3017, 3020, 3032, 3037, 3045, 3055, 3068, 3077, 3084, 3085, 3105, 3106, 3775
Zero-point energy: 565 kJ/mol
Entropy at 298.15 K (vibrations below 60 cm^-1 counted as 60): 447.2 J/(mol K)
Rotational constants (GHz): 2.423, 0.410, 0.368